Bonds broken and formed, computed (gas phase, 298.15 K, bond dissociation enthalpies in kcal/mol, ±0.5 kcal/mol):

CC(=O)OC=CCCO + Br -> OCBr + CC=COC(C)=O: ΔH 3.9 kcal/mol
  broken: C-C in CC(=O)OC=CCCO 71.8, Br-H in Br 87.2
  formed: C-Br in OCBr 68.7, C-H in CC=COC(C)=O 86.4